Calculated electron affinities of radicals (gas phase, 298.15 K, machine-learned potential, ±0.5 kcal/mol)

radical: anion; electron affinity (kcal/mol)
- [NH]CC1CN(C2CC2)CCO1: [NH-]CC1CN(C2CC2)CCO1; 21.1
- [NH]CC1CN(CO)CCO1: [NH-]CC1CN(CO)CCO1; 24.1
- [NH]CC1CN(C(F)(F)F)CCO1: [NH-]CC1CN(C(F)(F)F)CCO1; 25.8
- [NH]CC1CN(Br)CCO1: [NH-]CC1CN(Br)CCO1; 26.2
- [NH]CC1CN(C(N)=O)CCO1: [NH-]CC1CN(C(N)=O)CCO1; 33.4
- [NH]C1CN([N+](=O)[O-])CCO1: [NH-]C1CN([N+](=O)[O-])CCO1; 44.7
- NCC1CN(C[O])CCO1: NCC1CN(C[O-])CCO1; 52.6
- [NH]C(=O)N1CCOC(CN)C1: [NH-]C(=O)N1CCOC(CN)C1; 64.9